Calculated enthalpies of isomers of C15H29N5O3S (gas phase, 298.15 K, machine-learned potential, ±1.4 kJ/mol)

isomer: enthalpy above the lowest of these (kJ/mol)
NC[C@@]12CCCN[C@@H]1C[C@@H](S(=O)(=O)N[C@@H]1C[C@@H]3C[C@@H]3NCN1)OC2: 0.0
NC[C@@]12CCCN[C@H]1C[C@@H](S(=O)(=O)N[C@@H]1C[C@@H]3C[C@@H]3NCN1)OC2: 19.3
NC[C@@]12CCCN[C@H]1C[C@@H](S(=O)(=O)N[C@@H]1C[C@@H]3C[C@H]3NCN1)OC2: 50.3
NC[C@@]12CCCN[C@@H]1C[C@H](S(=O)(=O)N[C@@H]1C[C@H]3C[C@@H]3NCN1)OC2: 56.5